Reaction enthalpies from bond strengths (calculated, gas phase, 298.15 K, bond dissociation enthalpies in kJ/mol, machine-learned potential, ±2 kJ/mol)

C=Cc1nc(OC(C)=O)cs1 + water (O) → vinyl alcohol (C=CO) + CC(=O)Oc1cscn1
Broken: C-C in C=Cc1nc(OC(C)=O)cs1 493.3, O-H in water (O) 496.4
Formed: C-O in vinyl alcohol (C=CO) 458.8, C-H in CC(=O)Oc1cscn1 470.1
ΔH = 989.7 - 928.9 = 60.8 kJ/mol